Computed proton affinities (gas phase, 298.15 K, ±2 kJ/mol)

C1CCC2CNC2NC1

ion formed	atom	proton affinity (kJ/mol)
C1CCC2C[NH2+]C2NC1	N	971
C1CCC2CNC2[NH2+]C1	N	960

CCC1CCCC(NC(C)=O)N1

ion formed	atom	proton affinity (kJ/mol)
CCC1CCCC(NC(C)=O)[NH2+]1	N	983
CCC1CCCC(NC(C)=[OH+])N1	O	951

COc1cocc1NC(C)=O

ion formed	atom	proton affinity (kJ/mol)
COc1cocc1NC(C)=[OH+]	O	907